Computed positions (Å), relaxed positions (Å), forces (eV/Å, ±0.009) and work on the way back, half of force times distance (eV), distorted molecules. Atoms in the order of the SMILES, hydrogens last

CC(=O)C[C@@H](Cl)CCN:

| atom | x (Å) | y (Å) | z (Å) | x0 (Å) | y0 (Å) | z0 (Å) | Fx (eV/Å) | Fy (eV/Å) | Fz (eV/Å) | work (eV) |
| --- | --- | --- | --- | --- | --- | --- | --- | --- | --- | --- |
| C1 | -2.849 | 1.236 | -1.548 | -2.896 | 1.233 | -1.589 | -1.341 | 0.525 | -0.412 | 0.039 |
| C2 | -2.182 | 0.206 | -0.730 | -2.211 | 0.190 | -0.756 | -1.457 | -3.584 | -0.769 | 0.060 |
| O3 | -2.509 | -1.019 | -0.820 | -2.500 | -0.984 | -0.810 | 1.124 | 3.559 | 0.435 | 0.070 |
| C4 | -1.118 | 0.665 | 0.190 | -1.114 | 0.664 | 0.185 | 0.656 | -0.283 | 0.388 | 0.000 |
| C5 | 0.132 | -0.174 | 0.049 | 0.152 | -0.151 | 0.020 | 0.903 | 2.407 | -0.763 | 0.048 |
| Cl6 | 0.805 | 0.096 | -1.639 | 0.796 | 0.143 | -1.645 | -0.186 | 0.004 | 0.127 | 0.001 |
| C7 | 1.201 | 0.185 | 1.033 | 1.206 | 0.184 | 1.056 | -0.100 | 0.683 | 2.015 | 0.023 |
| C8 | 2.491 | -0.576 | 0.902 | 2.510 | -0.580 | 0.893 | 0.423 | -0.393 | -1.095 | 0.010 |
| N9 | 2.273 | -2.027 | 0.884 | 2.265 | -2.022 | 0.892 | -0.200 | 0.777 | 0.827 | 0.006 |
| H10 | -2.185 | 1.705 | -2.249 | -2.156 | 1.705 | -2.238 | 0.779 | 0.223 | -0.152 | 0.010 |
| H11 | -3.291 | 2.055 | -0.956 | -3.303 | 2.015 | -0.945 | 0.297 | -0.376 | 0.042 | 0.006 |
| H12 | -3.637 | 0.807 | -2.159 | -3.685 | 0.785 | -2.184 | -0.131 | -0.224 | 0.163 | 0.004 |
| H13 | -0.898 | 1.724 | 0.070 | -0.899 | 1.723 | 0.043 | 0.061 | -0.024 | -0.096 | 0.001 |
| H14 | -1.477 | 0.516 | 1.199 | -1.481 | 0.523 | 1.206 | -0.191 | -0.012 | 0.443 | 0.002 |
| H15 | -0.071 | -1.182 | 0.054 | -0.098 | -1.209 | 0.043 | -0.691 | -2.204 | 0.160 | 0.038 |
| H16 | 1.431 | 1.278 | 1.021 | 1.405 | 1.258 | 1.031 | -0.289 | -0.719 | -0.184 | 0.010 |
| H17 | 0.797 | -0.031 | 2.068 | 0.774 | -0.059 | 2.030 | 0.175 | 0.178 | -1.004 | 0.015 |
| H18 | 3.004 | -0.212 | -0.004 | 3.024 | -0.230 | -0.007 | -0.071 | -0.171 | 0.122 | 0.001 |
| H19 | 3.149 | -0.350 | 1.714 | 3.150 | -0.348 | 1.743 | 0.222 | 0.214 | 0.654 | 0.010 |
| H20 | 3.132 | -2.523 | 1.035 | 3.129 | -2.522 | 1.049 | 0.256 | -0.123 | -0.055 | -0.001 |
| H21 | 1.914 | -2.285 | -0.003 | 1.930 | -2.319 | -0.015 | -0.239 | -0.457 | -0.845 | 0.011 |

Sum of the work: 0.362 eV. Energy above the relaxed shape: 0.367 eV

CS[C@@H]1COC(=O)[C@@H]1CN:

| atom | x (Å) | y (Å) | z (Å) | x0 (Å) | y0 (Å) | z0 (Å) | Fx (eV/Å) | Fy (eV/Å) | Fz (eV/Å) | work (eV) |
| --- | --- | --- | --- | --- | --- | --- | --- | --- | --- | --- |
| C1 | 1.465 | -0.587 | 1.634 | 1.491 | -0.513 | 1.729 | 3.341 | 6.077 | 9.268 | 0.709 |
| S2 | 0.184 | -1.431 | 1.293 | 0.091 | -1.521 | 1.199 | -5.236 | -3.808 | -1.391 | 0.480 |
| C3 | -0.006 | -0.921 | -0.380 | -0.111 | -1.026 | -0.531 | -2.560 | -4.180 | -2.657 | 0.554 |
| C4 | 1.127 | -1.057 | -1.395 | 1.168 | -1.143 | -1.360 | 1.378 | -1.970 | 2.517 | 0.157 |
| O5 | 1.751 | 0.225 | -1.219 | 1.785 | 0.154 | -1.320 | 1.645 | 0.338 | -1.616 | 0.098 |
| C6 | 0.852 | 1.161 | -0.924 | 0.873 | 1.096 | -0.969 | -2.112 | 2.627 | -1.149 | -0.082 |
| O7 | 1.020 | 2.390 | -0.863 | 1.160 | 2.251 | -0.846 | 0.233 | -3.640 | 0.113 | 0.270 |
| C8 | -0.497 | 0.366 | -0.825 | -0.479 | 0.440 | -0.774 | 0.872 | 4.835 | 5.188 | 0.319 |
| C9 | -1.390 | 1.105 | 0.271 | -1.357 | 1.142 | 0.241 | -0.882 | 2.686 | -5.191 | 0.113 |
| N10 | -2.715 | 0.505 | 0.273 | -2.653 | 0.473 | 0.306 | 4.467 | -2.850 | -3.964 | 0.119 |
| H11 | 2.298 | -0.716 | 1.115 | 2.382 | -0.734 | 1.146 | 3.559 | -0.516 | -2.254 | 0.119 |
| H12 | 1.818 | -0.704 | 2.907 | 1.671 | -0.782 | 2.768 | -0.902 | -0.592 | -3.512 | 0.333 |
| H13 | 1.285 | 0.511 | 1.879 | 1.272 | 0.550 | 1.673 | 0.171 | -0.782 | -1.262 | 0.114 |
| H14 | -0.843 | -1.597 | -0.743 | -0.881 | -1.701 | -0.900 | 0.926 | 0.040 | 0.604 | -0.067 |
| H15 | 1.891 | -1.783 | -1.064 | 1.878 | -1.862 | -0.963 | -0.181 | 0.360 | 0.114 | -0.007 |
| H16 | 0.826 | -1.524 | -2.355 | 0.944 | -1.387 | -2.400 | -0.065 | 1.702 | -0.163 | 0.116 |
| H17 | -0.952 | 0.246 | -1.737 | -0.984 | 0.488 | -1.745 | -1.183 | 0.241 | -2.091 | 0.056 |
| H18 | -0.908 | 1.098 | 1.209 | -0.841 | 1.189 | 1.205 | 0.697 | 0.297 | 0.985 | 0.035 |
| H19 | -1.596 | 2.275 | -0.189 | -1.501 | 2.167 | -0.096 | 1.055 | -3.117 | 1.626 | 0.294 |
| H20 | -2.570 | -0.340 | 0.738 | -2.575 | -0.355 | 0.884 | -0.733 | -1.542 | 1.160 | 0.098 |
| H21 | -3.212 | 1.110 | 0.719 | -3.332 | 1.072 | 0.755 | -4.489 | 3.795 | 3.674 | 0.263 |

Sum of the work: 4.092 eV. Energy above the relaxed shape: 4.115 eV

OCO/C=C/B(O)O:

| atom | x (Å) | y (Å) | z (Å) | x0 (Å) | y0 (Å) | z0 (Å) | Fx (eV/Å) | Fy (eV/Å) | Fz (eV/Å) | work (eV) |
| --- | --- | --- | --- | --- | --- | --- | --- | --- | --- | --- |
| O1 | -0.835 | -2.220 | 1.285 | -0.858 | -2.186 | 1.279 | 0.839 | 1.022 | 0.785 | 0.005 |
| C2 | 0.496 | -2.165 | 0.856 | 0.464 | -2.126 | 0.849 | -1.240 | 3.066 | 0.762 | 0.077 |
| O3 | 0.603 | -1.665 | -0.453 | 0.592 | -1.706 | -0.494 | 0.818 | -2.811 | -0.301 | 0.059 |
| C4 | 0.434 | -0.400 | -0.706 | 0.365 | -0.392 | -0.752 | -0.117 | -0.176 | -3.530 | 0.085 |
| C5 | -0.055 | 0.535 | 0.034 | -0.080 | 0.557 | 0.080 | -0.818 | 0.088 | 4.578 | 0.116 |
| B6 | -0.177 | 1.943 | -0.388 | -0.246 | 2.033 | -0.360 | -2.136 | 4.392 | 1.515 | 0.293 |
| O7 | -0.736 | 2.886 | 0.586 | -0.697 | 2.920 | 0.572 | 0.869 | 1.597 | -2.135 | 0.059 |
| O8 | 0.022 | 2.520 | -1.599 | 0.021 | 2.527 | -1.610 | 1.353 | -1.884 | -2.000 | 0.004 |
| H9 | -1.275 | -2.858 | 0.767 | -1.306 | -2.873 | 0.781 | -0.802 | -1.083 | -0.811 | 0.015 |
| H10 | 0.993 | -1.428 | 1.504 | 0.973 | -1.424 | 1.506 | -0.080 | -0.545 | 0.083 | 0.000 |
| H11 | 0.927 | -3.102 | 0.901 | 0.947 | -3.100 | 0.874 | 1.110 | -1.785 | -0.301 | 0.013 |
| H12 | 0.554 | -0.220 | -1.803 | 0.609 | -0.197 | -1.789 | 0.379 | -0.220 | 0.940 | 0.014 |
| H13 | -0.326 | 0.265 | 1.115 | -0.358 | 0.288 | 1.090 | 0.353 | 0.579 | -1.678 | 0.022 |
| H14 | -0.780 | 3.894 | 0.249 | -0.769 | 3.804 | 0.206 | 0.291 | -3.850 | 0.843 | 0.157 |
| H15 | 0.402 | 1.848 | -2.249 | 0.340 | 1.875 | -2.232 | -0.818 | 1.610 | 1.251 | 0.058 |

Sum of the work: 0.977 eV. Energy above the relaxed shape: 1.012 eV